Reaction enthalpies from bond strengths (calculated, isolated molecules, 298.15 K, bond dissociation enthalpies in kJ/mol, ±2 kJ/mol)

NCC1COC(F)C1 + methane (C) → methylamine (CN) + CC1COC(F)C1
Broken: N-C in NCC1COC(F)C1 358.7, C-H in methane (C) 438.0
Formed: N-C in methylamine (CN) 352.4, C-H in CC1COC(F)C1 424.6
ΔH = 796.7 - 777.0 = 19.7 kJ/mol